Conformers, computed (gas phase, atoms numbered as in the SMILES, hydrogens last, from a machine-learned potential, ±0.4 kJ/mol):

N[C@H](CCO)C(=O)NC[C@H]1CO1

| conformer | shape | ΔE (kJ/mol) |
| --- | --- | --- |
| 1 | H13-N1-C2-C3 32°; N1-C2-C3-C4 -70°; C2-C3-C4-O5 63°; C3-C4-O5-H20 -169°; N1-C2-C6-O7 173°; hydrogen bond N1-H···O5 2.09 Å; hydrogen bond N8-H···N1 2.12 Å | 0.00 |
| 2 | H13-N1-C2-C3 -44°; N1-C2-C3-C4 68°; C2-C3-C4-O5 -68°; C3-C4-O5-H20 -70°; N1-C2-C6-O7 -168°; hydrogen bond N1-H···O5 2.12 Å | 1.83 |
| 3 | H13-N1-C2-C3 52°; N1-C2-C3-C4 78°; C2-C3-C4-O5 -59°; C3-C4-O5-H20 -177°; N1-C2-C6-O7 161°; hydrogen bond N1-H···O5 2.27 Å | 5.05 |
| 4 | H13-N1-C2-C3 80°; N1-C2-C3-C4 62°; C2-C3-C4-O5 -69°; C3-C4-O5-H20 44°; N1-C2-C6-O7 26°; hydrogen bond O5-H···N1 1.98 Å | 7.39 |
| 5 | H13-N1-C2-C3 77°; N1-C2-C3-C4 -177°; C2-C3-C4-O5 -50°; C3-C4-O5-H20 -66°; N1-C2-C6-O7 31°; hydrogen bond N8-H···O5 2.20 Å | 7.63 |

C#CC[C@](N)(C#N)COc1ccccc1

| conformer | shape | ΔE (kJ/mol) |
| --- | --- | --- |
| 1 | C2-C3-C4-N5 60°; C3-C4-N5-H19 -63°; C3-C4-C8-O9 -179°; C4-C8-O9-C10 -180°; C8-O9-C10-C11 -2° | 0.00 |
| 2 | C2-C3-C4-N5 -178°; C3-C4-N5-H19 -68°; C3-C4-C8-O9 -177°; C4-C8-O9-C10 -179°; C8-O9-C10-C11 -1° | 0.64 |
| 3 | C2-C3-C4-N5 54°; C3-C4-N5-H19 -51°; C3-C4-C8-O9 -63°; C4-C8-O9-C10 -180°; C8-O9-C10-C11 1° | 3.17 |
| 4 | C2-C3-C4-N5 -61°; C3-C4-N5-H19 58°; C3-C4-C8-O9 -179°; C4-C8-O9-C10 178°; C8-O9-C10-C11 -1° | 4.27 |
| 5 | C2-C3-C4-N5 -180°; C3-C4-N5-H19 -170°; C3-C4-C8-O9 -61°; C4-C8-O9-C10 -179°; C8-O9-C10-C11 1° | 4.46 |

CC(=O)[C@H](N)[C@@H](CSc1ncc[nH]1)c1conn1

| conformer | shape | ΔE (kJ/mol) |
| --- | --- | --- |
| 1 | C1-C2-C4-N5 -178°; C2-C4-N5-H23 105°; C2-C4-C6-C7 63°; C4-C6-C7-S8 180°; C6-C7-S8-C9 68°; hydrogen bond N5-H···O3 2.14 Å | 0.00 |
| 2 | C1-C2-C4-N5 -80°; C2-C4-N5-H23 163°; C2-C4-C6-C7 167°; C4-C6-C7-S8 78°; C6-C7-S8-C9 -61°; hydrogen bond N5-H···N10 2.29 Å | 2.35 |
| 3 | C1-C2-C4-N5 -149°; C2-C4-N5-H23 -39°; C2-C4-C6-C7 179°; C4-C6-C7-S8 -176°; C6-C7-S8-C9 57° | 6.28 |
| 4 | C1-C2-C4-N5 -42°; C2-C4-N5-H23 167°; C2-C4-C6-C7 -64°; C4-C6-C7-S8 -157°; C6-C7-S8-C9 73° | 9.86 |
| 5 | C1-C2-C4-N5 -138°; C2-C4-N5-H23 71°; C2-C4-C6-C7 169°; C4-C6-C7-S8 79°; C6-C7-S8-C9 -56° | 10.09 |